Bond dissociation enthalpy by substituent, calculated (gas phase, 298.15 K, ±0.5 kcal/mol)

substituent	molecule	product	bond dissociation enthalpy (kcal/mol)
methoxycarbonyl	COC(=O)c1ccc(SC)s1	COC(=O)c1[c]cc(SC)s1 + [H]	116.6
carboxy	CSc1ccc(C(=O)O)s1	CSc1c[c]c(C(=O)O)s1 + [H]	116.5
aminomethyl	CSc1ccc(CN)s1	CSc1c[c]c(CN)s1 + [H]	114.9
methylsulfonyl	CSc1ccc(S(C)(=O)=O)s1	CSc1c[c]c(S(C)(=O)=O)s1 + [H]	116.9
ethyl	CCc1ccc(SC)s1	CCc1[c]cc(SC)s1 + [H]	115.0
mercapto	CSc1ccc(S)s1	CSc1c[c]c(S)s1 + [H]	116.0
ethynyl	C#Cc1ccc(SC)s1	C#Cc1[c]cc(SC)s1 + [H]	116.2
acetyl	CSc1ccc(C(C)=O)s1	CSc1c[c]c(C(C)=O)s1 + [H]	114.9
bromo	CSc1ccc(Br)s1	CSc1c[c]c(Br)s1 + [H]	116.5
benzyl	CSc1ccc(Cc2ccccc2)s1	CSc1c[c]c(Cc2ccccc2)s1 + [H]	115.0
acetamido	CSc1ccc(NC(C)=O)s1	CSc1c[c]c(NC(C)=O)s1 + [H]	115.7
H	CSc1cccs1	CSc1c[c]cs1 + [H]	115.1